Bond strengths of C=CC1COC(S(C)(=O)=O)C1, computed (gas phase, 298.15 K, from a machine-learned potential, ±2 kJ/mol):

| bond | radicals formed | bond dissociation enthalpy (kJ/mol) |
| --- | --- | --- |
| C-C | vinyl radical ([CH]=C) + CS(=O)(=O)C1C[CH]CO1 | 416.6 |
| C-S | C=CC1C[CH]OC1 + C[S](=O)=O | 286.6 |
| C-S | C=CC1COC([S](=O)=O)C1 + methyl radical ([CH3]) | 296.6 |
| C-H | [CH]=CC1COC(S(C)(=O)=O)C1 + hydrogen atom ([H]) | 466.1 |
| C-H | C=[C]C1COC(S(C)(=O)=O)C1 + hydrogen atom ([H]) | 455.4 |
| C-H | C=C[C]1COC(S(C)(=O)=O)C1 + hydrogen atom ([H]) | 352.3 |
| C-H | C=CC1[CH]OC(S(C)(=O)=O)C1 + hydrogen atom ([H]) | 405.3 |
| C-H | C=CC1CO[C](S(C)(=O)=O)C1 + hydrogen atom ([H]) | 399.0 |
| C-H | [CH2]S(=O)(=O)C1CC(C=C)CO1 + hydrogen atom ([H]) | 437.9 |
| C-H | C=CC1[CH]C(S(C)(=O)=O)OC1 + hydrogen atom ([H]) | 410.5 |